**Calculated conformers of ClCC=C=CCBr (gas phase, atoms numbered as in the SMILES, hydrogens last, ±0.004 eV)**

| conformer | shape | energy above the lowest (eV) |
| --- | --- | --- |
| 1 | Cl1-C2-C3-C4 118°; C4-C5-C6-Br7 115° | 0.000 |
| 2 | Cl1-C2-C3-C4 -118°; C4-C5-C6-Br7 113° | 0.003 |
| 3 | Cl1-C2-C3-C4 118°; C4-C5-C6-Br7 114° | 0.011 |